Torsional energies, calculated (gas phase, the rest relaxed at each angle, atoms numbered as in the SMILES, hydrogens last, machine-learned potential, ±0.1 kcal/mol):

CSC(=O)CC#N:

S2-C3-C5-C6 angle (degrees),torsional energy (kcal/mol)
0,0.0
60,0.8
120,0.8
180,0.8
240,0.8
300,0.8

COC1=CC1:

C1-O2-C3-C4 angle (degrees),torsional energy (kcal/mol)
0,0.0
60,4.4
120,4.1
180,1.6
240,4.1
300,4.4

CC#C/C=C/C=O:

C4-C5-C6-O7 angle (degrees),torsional energy (kcal/mol)
0,1.7
60,5.8
120,5.8
180,0.0
240,5.8
300,5.8